# Computed reaction enthalpies from bond strengths (gas phase, 298.15 K, bond dissociation enthalpies in kcal/mol, ±0.5 kcal/mol)

C=CC(C)=S + S -> CC(=S)S + C=C: ΔH 4.3 kcal/mol
  broken: C-C in C=CC(C)=S 98.0, S-H in S 90.9
  formed: C-S in CC(=S)S 74.1, C-H in C=C 110.5

C#CCc1ccno1 + BrBr -> C#CCBr + Brc1ccno1: ΔH 4.3 kcal/mol
  broken: C-C in C#CCc1ccno1 99.1, Br-Br in BrBr 46.0
  formed: C-Br in C#CCBr 56.5, C-Br in Brc1ccno1 84.3